**Reaction thermochemistry, computed (gas phase, 298.15 K, ±0.03 eV)**

reaction: type; ΔH (eV); ΔG (eV)
- CN(C)COC(=O)NC(Cl)Br + hydrogen chloride, Cl ⇌ CN(C)COC(=O)NCBr + chlorine, ClCl: reverse of the chlorination of a saturated carbon; 1.077; 1.054
- CN(C)COC(=O)NCCl + hydrogen bromide, Br ⇌ CN(C)COC(=O)NCBr + hydrogen chloride, Cl: reverse of the exchange of bromine for chlorine; -0.092; -0.085
- CN(C)CO + O=C(O)NCBr ⇌ CN(C)COC(=O)NCBr + water, O: reverse of the hydrolysis of the C(=O)-O bond; -0.182; -0.112
- CN(C)COC(=O)NCN + hydrogen bromide, Br ⇌ CN(C)COC(=O)NCBr + ammonia, N: reverse of the exchange of bromine for amino; -0.093; -0.106
- CN(C)COC(=O)O + NCBr ⇌ CN(C)COC(=O)NCBr + water, O: reverse of the hydrolysis of the C(=O)-N bond; -0.187; -0.119
- CN(CCl)COC(=O)NCBr + hydrogen chloride, Cl ⇌ CN(C)COC(=O)NCBr + chlorine, ClCl: reverse of the chlorination of a saturated carbon; 1.452; 1.403
- CNC(=O)CNC(=O)OCN(C)C + water, O ⇌ CN(C)COC(=O)NCC(=O)O + methylamine, CN: reverse of the condensation of the acid with methylamine; 0.373; 0.335
- CNC(=O)OCN(C)C + carbon dioxide, O=C=O ⇌ CN(C)COC(=O)NCC(=O)O: reverse of the loss of carbon dioxide; 0.304; 0.811
- CN(C)COC(=O)NC(Cl)C(=O)O + hydrogen chloride, Cl ⇌ CN(C)COC(=O)NCC(=O)O + chlorine, ClCl: reverse of the chlorination of a saturated carbon; 1.228; 1.190
- CN(C)COC(=O)O + glycine, NCC(=O)O ⇌ CN(C)COC(=O)NCC(=O)O + water, O: reverse of the hydrolysis of the C(=O)-N bond; -0.291; -0.203
- CN(C)CO + O=C(O)CNC(=O)O ⇌ CN(C)COC(=O)NCC(=O)O + water, O: reverse of the hydrolysis of the C(=O)-O bond; -0.139; -0.058
- acetic acid, CC(=O)O + CNC(=O)OCN(C)C ⇌ CN(C)COC(=O)NCC(=O)O + methane, C: reverse of the exchange of groups with methane; -0.090; 0.070
- CCNC(=O)OCN(C)C + formic acid, O=CO ⇌ CN(C)COC(=O)NCC(=O)O + methane, C: reverse of the exchange of groups with methane; -0.316; -0.225
- COC(=O)CNC(=O)OCN(C)C + water, O ⇌ CN(C)COC(=O)NCC(=O)O + methanol, CO: reverse of the esterification with methanol; 0.221; 0.160
- CN(C)CO + NC(=O)CNC(=O)O ⇌ CN(C)COC(=O)NCC(N)=O + water, O: reverse of the hydrolysis of the C(=O)-O bond; -0.202; -0.121
- CN(C)C(Cl)OC(=O)NCC(N)=O + hydrogen chloride, Cl ⇌ CN(C)COC(=O)NCC(N)=O + chlorine, ClCl: reverse of the chlorination of a saturated carbon; 1.312; 1.279
- CN(C)COC(=O)NCC(=O)O + ammonia, N ⇌ CN(C)COC(=O)NCC(N)=O + water, O: reverse of the hydrolysis of the C(=O)-N bond; -0.158; -0.135
- CN(C)COC(=O)O + NCC(N)=O ⇌ CN(C)COC(=O)NCC(N)=O + water, O: reverse of the hydrolysis of the C(=O)-N bond; -0.362; -0.262
- CCNC(=O)OCN(C)C + formamide, NC=O ⇌ CN(C)COC(=O)NCC(N)=O + methane, C: reverse of the exchange of groups with methane; -0.402; -0.263
- CN(C)COC(=O)NC(Cl)C(N)=O + hydrogen chloride, Cl ⇌ CN(C)COC(=O)NCC(N)=O + chlorine, ClCl: reverse of the chlorination of a saturated carbon; 1.215; 1.216
- acetamide, CC(N)=O + CNC(=O)OCN(C)C ⇌ CN(C)COC(=O)NCC(N)=O + methane, C: reverse of the exchange of groups with methane; -0.243; -0.020
- ethanol, CCO + CNC(=O)OCN(C)C ⇌ CN(C)COC(=O)NCCO + methane, C: reverse of the exchange of groups with methane; -0.269; -0.110
- CN(C)COC(=O)O + ethanolamine, NCCO ⇌ CN(C)COC(=O)NCCO + water, O: reverse of the hydrolysis of the C(=O)-N bond; -0.366; -0.293
- CN(C)COC(=O)NCC(O)Cl + hydrogen chloride, Cl ⇌ CN(C)COC(=O)NCCO + chlorine, ClCl: reverse of the chlorination of a saturated carbon; 1.427; 1.407
- CCNC(=O)OCN(C)C + methanol, CO ⇌ CN(C)COC(=O)NCCO + methane, C: reverse of the exchange of groups with methane; -0.305; -0.191
- CN(C)COC(=O)NCC=O + hydrogen, [H][H] ⇌ CN(C)COC(=O)NCCO: reverse of the loss of hydrogen from the alcohol; -0.831; -0.418
- CN(C)CO + O=C(O)NCCO ⇌ CN(C)COC(=O)NCCO + water, O: reverse of the hydrolysis of the C(=O)-O bond; -0.193; -0.123
- C=CNC(=O)OCN(C)C + water, O ⇌ CN(C)COC(=O)NCCO: reverse of the loss of water; -0.310; 0.200
- CN(C)C(Cl)OC(=O)NCCO + hydrogen chloride, Cl ⇌ CN(C)COC(=O)NCCO + chlorine, ClCl: reverse of the chlorination of a saturated carbon; 1.355; 1.358
- CN(C)CO + O=C(O)NCCl ⇌ CN(C)COC(=O)NCCl + water, O: reverse of the hydrolysis of the C(=O)-O bond; -0.177; -0.111
- CN(C)COC(=O)NC(Cl)Cl + hydrogen chloride, Cl ⇌ CN(C)COC(=O)NCCl + chlorine, ClCl: reverse of the chlorination of a saturated carbon; 1.102; 1.080
- CN(C)COC(=O)O + NCCl ⇌ CN(C)COC(=O)NCCl + water, O: reverse of the hydrolysis of the C(=O)-N bond; -0.186; -0.126
- CN(C)COC(=O)NCO + hydrogen chloride, Cl ⇌ CN(C)COC(=O)NCCl + water, O: reverse of the exchange of chlorine for hydroxyl; -0.058; -0.086
- CN(CCl)COC(=O)NCCl + hydrogen chloride, Cl ⇌ CN(C)COC(=O)NCCl + chlorine, ClCl: reverse of the chlorination of a saturated carbon; 1.378; 1.352
- CN(C)CO + NCNC(=O)O ⇌ CN(C)COC(=O)NCN + water, O: reverse of the hydrolysis of the C(=O)-O bond; -0.145; -0.086
- CN(C)C(Cl)OC(=O)NCN + hydrogen chloride, Cl ⇌ CN(C)COC(=O)NCN + chlorine, ClCl: reverse of the chlorination of a saturated carbon; 1.430; 1.392
- CN(C)COC(=O)O + NCN ⇌ CN(C)COC(=O)NCN + water, O: reverse of the hydrolysis of the C(=O)-N bond; -0.370; -0.335
- CN(CCl)COC(=O)NCN + hydrogen chloride, Cl ⇌ CN(C)COC(=O)NCN + chlorine, ClCl: reverse of the chlorination of a saturated carbon; 1.384; 1.367